Distorted molecules, calculated positions (Å) and forces (kJ/mol/Å, ±0.9). Atoms in the order of the SMILES, hydrogens last

C=C[C@H](C=O)S/C=C/[N+](=O)[O-]

Energy above the relaxed shape: 47.8 kJ/mol

atom x y z Fx Fy Fz
C1 2.673 1.111 -1.160 81.3 108.6 21.2
C2 1.711 0.348 -0.664 13.7 2.8 66.4
C3 1.389 0.368 0.784 -109.3 29.3 38.7
C4 1.316 -0.963 1.477 40.4 -33.9 -195.6
O5 1.266 -1.996 0.856 -15.0 -21.4 -1.5
S6 -0.307 1.120 1.115 61.1 -31.8 -6.2
C7 -1.259 -0.038 0.288 -386.8 93.6 -115.7
C8 -2.599 0.226 -0.082 349.0 53.5 121.1
N9 -3.328 -0.764 -0.765 -343.1 -14.0 -2.0
O10 -4.555 -0.410 -0.985 261.7 -85.1 9.5
O11 -2.883 -1.884 -1.000 7.6 78.1 -7.0
H12 2.911 1.091 -2.216 2.3 2.8 9.6
H13 3.244 1.841 -0.520 -63.6 -93.9 -71.1
H14 1.144 -0.333 -1.266 -10.9 -22.7 -28.9
H15 2.017 1.024 1.363 39.1 32.1 6.5
H16 1.329 -0.967 2.527 -9.6 19.0 173.5
H17 -0.928 -1.006 -0.011 66.1 -54.5 3.2
H18 -3.126 1.165 0.112 16.1 -62.5 -21.9

CS[C@H](Br)CCB(O)O

Energy above the relaxed shape: 105.8 kJ/mol

atom x y z Fx Fy Fz
C1 0.058 -3.152 2.220 150.9 -165.6 -317.9
S2 -0.873 -2.168 1.143 -260.3 35.3 -147.9
C3 0.129 -0.798 0.774 192.1 5.7 93.1
Br4 0.435 0.265 2.484 17.3 -18.5 -14.1
C5 -0.445 0.187 -0.211 354.8 -268.6 -313.0
C6 0.579 1.268 -0.620 -268.0 108.4 -113.2
B7 -0.084 2.220 -1.818 363.3 -47.7 246.2
O8 0.726 3.159 -2.341 157.6 -49.1 116.1
O9 -1.290 2.145 -2.257 -293.1 37.4 -168.8
H10 0.229 -2.598 3.045 78.1 127.4 289.6
H11 1.006 -3.367 1.630 -84.4 -20.4 122.4
H12 -0.535 -4.043 2.386 18.5 -9.9 13.9
H13 1.174 -1.174 0.502 -126.7 81.1 25.8
H14 -1.304 0.608 0.089 -302.3 123.5 135.3
H15 -0.664 -0.484 -1.148 15.6 116.3 131.9
H16 1.436 0.853 -1.069 123.3 -61.1 -15.6
H17 0.827 1.897 0.230 22.7 -2.1 0.9
H18 0.376 3.680 -3.020 -87.2 94.8 -130.9
H19 -1.813 1.439 -1.941 -72.2 -87.0 46.2